Computed vibrations of C1C[C@H]2CSCO[C@H]2C1, C7H12OS (isolated molecules, harmonic)

Frequencies (harmonic, cm-1): 73, 155, 171, 305, 313, 329, 367, 476, 599, 642, 672, 733, 741, 810, 848, 853, 869, 915, 953, 984, 998, 1037, 1064, 1082, 1104, 1118, 1177, 1211, 1235, 1258, 1276, 1290, 1309, 1312, 1327, 1340, 1345, 1362, 1388, 1390, 1471, 1480, 1485, 1494, 1517, 2998, 3001, 3018, 3041, 3056, 3062, 3075, 3100, 3103, 3116, 3128, 3133
Zero-point energy: 482.7 kJ/mol
Entropy at 298.15 K (vibrations below 60 cm^-1 counted as 60): 370.0 J/(mol K)
Rotational constants (GHz): 2.534, 1.216, 1.016